# Tautomeric equilibria, calculated (gas phase, 298.15 K, ±0.7 kcal/mol)

| tautomer A | tautomer B | ΔH (A to B) (kcal/mol) | ΔG (A to B) (kcal/mol) |
| --- | --- | --- | --- |
| CC(CC(=O)O)c1ccccc1 | CC(C=C(O)O)c1ccccc1 | 24.6 | 24.4 |
| COC(=O)C(CC#N)c1ccccc1 | COC(O)=C(CC#N)c1ccccc1 | 23.5 | 23.4 |
| COC(=O)C(NC(C)=O)c1ccccc1 | COC(O)=C(N=C(C)O)c1ccccc1 | 32.0 | 32.9 |
| COC(=O)C(NC(C)=O)c1ccccc1 | C=C(O)NC(=C(O)OC)c1ccccc1 | 45.3 | 46.4 |
| COC(=O)C(NC(C)=O)c1ccccc1 | COC(O)=C(NC(C)=O)c1ccccc1 | 18.7 | 19.8 |
| COC(=O)C(NC(C)=O)c1ccccc1 | C=C(O)NC(C(=O)OC)c1ccccc1 | 24.2 | 25.0 |